**Calculated deprotonation enthalpies (gas phase, 298.15 K, machine-learned potential, ±2 kJ/mol)**

CC(=O)C1CCCCC1S

| ion formed | atom | deprotonation enthalpy (kJ/mol) |
| --- | --- | --- |
| CC(=O)C1CCCCC1[S-] | S | 1448 |
| [CH2-]C(=O)C1CCCCC1S | C | 1505 |
| CC(=O)[C-]1CCCCC1S | C | 1507 |

CC(=O)C1CCCCC1S(C)(=O)=O

| ion formed | atom | deprotonation enthalpy (kJ/mol) |
| --- | --- | --- |
| CC(=O)[C-]1CCCCC1S(C)(=O)=O | C | 1460 |
| [CH2-]C(=O)C1CCCCC1S(C)(=O)=O | C | 1484 |
| [CH2-]S(=O)(=O)C1CCCCC1C(C)=O | C | 1517 |
| CC(=O)C1CCCC[C-]1S(C)(=O)=O | C | 1521 |

CC(=O)NC1CCCCC1C(C)=O

| ion formed | atom | deprotonation enthalpy (kJ/mol) |
| --- | --- | --- |
| [CH2-]C(=O)C1CCCCC1NC(C)=O | C | 1475 |
| CC(=O)NC1CCCC[C-]1C(C)=O | C | 1477 |
| CC(=O)[N-]C1CCCCC1C(C)=O | N | 1481 |
| [CH2-]C(=O)NC1CCCCC1C(C)=O | C | 1557 |

CC(=O)NC1CCCCC1C1CC1

| ion formed | atom | deprotonation enthalpy (kJ/mol) |
| --- | --- | --- |
| CC(=O)[N-]C1CCCCC1C1CC1 | N | 1497 |
| [CH2-]C(=O)NC1CCCCC1C1CC1 | C | 1574 |